A relaxed molecule, calculated positions (Å). Atoms in the order of the SMILES, hydrogens last

OB(O)CSCOC(F)(F)F

atom,x (Å),y (Å),z (Å)
O1,1.289,2.482,-0.672
B2,1.499,1.196,-0.277
O3,2.131,0.392,-1.160
C4,1.094,0.705,1.184
S5,1.016,-1.093,1.391
C6,-0.607,-1.383,0.726
O7,-0.627,-1.065,-0.678
C8,-1.840,-0.760,-1.164
F9,-1.734,-0.569,-2.463
F10,-2.339,0.355,-0.614
F11,-2.736,-1.728,-0.942
H12,0.840,3.016,-0.019
H13,2.165,-0.515,-0.845
H14,1.868,1.034,1.883
H15,0.157,1.137,1.543
H16,-1.340,-0.769,1.246
H17,-0.835,-2.437,0.863

Bonds of each atom but hydrogen, with their lengths:
O1: B2 1.362, H12 0.956
B2: O1 1.362, O3 1.351, C4 1.594
O3: B2 1.351, H13 0.961
C4: B2 1.594, S5 1.812, H14 1.094, H15 1.092
S5: C4 1.812, C6 1.778
C6: S5 1.778, O7 1.440, H16 1.088, H17 1.087
O7: C6 1.440, C8 1.342
C8: O7 1.342, F9 1.317, F10 1.340, F11 1.338
F9: C8 1.317
F10: C8 1.340
F11: C8 1.338